Acidities, calculated (gas phase, 298.15 K, from a machine-learned potential, ±0.6 kcal/mol):

CC(=O)Nc1nc(C(=O)O)cnc1B(O)O:

{"ion_formed": "CC(=O)Nc1nc(C(=O)O)cnc1B([O-])O", "atom": "O", "deprotonation_enthalpy_kcal_per_mol": 334.6}
{"ion_formed": "CC(=O)[N-]c1nc(C(=O)O)cnc1B(O)O", "atom": "N", "deprotonation_enthalpy_kcal_per_mol": 335.3}
{"ion_formed": "CC(=O)Nc1nc(C(=O)[O-])cnc1B(O)O", "atom": "O", "deprotonation_enthalpy_kcal_per_mol": 339.4}
{"ion_formed": "[CH2-]C(=O)Nc1nc(C(=O)O)cnc1B(O)O", "atom": "C", "deprotonation_enthalpy_kcal_per_mol": 354.3}

CC(=O)Nc1nc2ccnc(CN)c2[nH]1:

{"ion_formed": "CC(=O)Nc1nc2ccnc(CN)c2[n-]1", "atom": "N", "deprotonation_enthalpy_kcal_per_mol": 330.0}
{"ion_formed": "CC(=O)[N-]c1nc2ccnc(CN)c2[nH]1", "atom": "N", "deprotonation_enthalpy_kcal_per_mol": 332.3}
{"ion_formed": "[CH2-]C(=O)Nc1nc2ccnc(CN)c2[nH]1", "atom": "C", "deprotonation_enthalpy_kcal_per_mol": 350.0}